**Reaction energies, calculated (gas phase, 298.15 K, ±3 kJ/mol)**

reaction: type | heat of reaction (kJ/mol)
Cc1cccc(CCC(C)C)c1 + nitric acid, O[N+](=O)[O-] → Cc1cc(CCC(C)C)ccc1[N+](=O)[O-] + water, O: nitration of the aromatic ring with nitric acid | -123
Cc1cccc(CCC(C)C)c1 + methane, C → ethane, CC + CCCCc1cccc(C)c1: exchange of groups with methane | 18
Cc1cccc(CCC(C)C)c1 + nitric acid, O[N+](=O)[O-] → Cc1ccc([N+](=O)[O-])c(CCC(C)C)c1 + water, O: nitration of the aromatic ring with nitric acid | -122
Cc1cccc(CCC(C)C)c1 + chlorine, ClCl → Cc1cccc(CCC(C)C)c1Cl + hydrogen chloride, Cl: chlorination of the aromatic ring | -128
Cc1cccc(CCC(C)C)c1 + chlorine, ClCl → Cc1cc(CCC(C)C)ccc1Cl + hydrogen chloride, Cl: chlorination of the aromatic ring | -127
Cc1cccc(CCC(C)C)c1 + chlorine, ClCl → Cc1cccc(C(Cl)CC(C)C)c1 + hydrogen chloride, Cl: chlorination of a saturated carbon | -128
Cc1cccc(CCC(C)C)c1 + chlorine, ClCl → CC(C)CCc1cccc(CCl)c1 + hydrogen chloride, Cl: chlorination of a saturated carbon | -115